Tautomeric equilibria (computed, gas phase, 298.15 K, machine-learned potential, ±0.02 eV)

{"tautomer_a": "CC(=O)NCNC(=O)C(N)O", "tautomer_b": "CC(=O)NCNC(O)C(N)=O", "delta_h_a_to_b_ev": 0.063, "delta_g_a_to_b_ev": 0.077, "b_at_equilibrium": 5}
{"tautomer_a": "CC(=O)NCNC(=O)C(N)O", "tautomer_b": "C=C(O)NCNC(O)C(N)=O", "delta_h_a_to_b_ev": 1.186, "delta_g_a_to_b_ev": 1.253, "b_at_equilibrium": "<1"}
{"tautomer_a": "CC(=O)NCNC(=O)C(N)O", "tautomer_b": "CC(=O)NCNC(O)=C(N)O", "delta_h_a_to_b_ev": 1.176, "delta_g_a_to_b_ev": 1.177, "b_at_equilibrium": "<1"}
{"tautomer_a": "CC(=O)NCNC(=O)C(N)O", "tautomer_b": "CC(O)=NCN=C(O)C(N)O", "delta_h_a_to_b_ev": 1.261, "delta_g_a_to_b_ev": 1.285, "b_at_equilibrium": "<1"}